Computed deprotonation enthalpies (isolated molecules, 298.15 K, machine-learned potential, ±2 kJ/mol)

Nc1ccc(C2COOC2)cc1

ion formed: atom; deprotonation enthalpy (kJ/mol)
[NH-]c1ccc(C2COOC2)cc1: N; 1512.9

C=Cc1coc(S)n1

C=Cc1coc([S-])n1: S; 1375.6

CC(C)CC(N)=O

CC(C)CC([NH-])=O: N; 1506.7
CC(C)[CH-]C(N)=O: C; 1566.7

CC(=O)NCC=NCN(C)C

CC(=O)[N-]CC=NCN(C)C: N; 1488.2
[CH2-]C(=O)NCC=NCN(C)C: C; 1569.8

CN(C)COC(=O)NCC(F)(F)F

CN(C)COC(=O)[N-]CC(F)(F)F: N; 1454.4

OCc1ccc2c(F)c[nH]c2c1

OCc1ccc2c(F)c[n-]c2c1: N; 1426.1
[O-]Cc1ccc2c(F)c[nH]c2c1: O; 1533.5

CNC(=O)NCC(N)=O

CNC(=O)[N-]CC(N)=O: N; 1461.0
C[N-]C(=O)NCC(N)=O: N; 1462.7
CNC(=O)NCC([NH-])=O: N; 1466.8
CNC(=O)N[CH-]C(N)=O: C; 1507.5

CS(=O)(=O)COC(=O)CN

CS(=O)(=O)COC(=O)[CH-]N: C; 1472.6
[CH2-]S(=O)(=O)COC(=O)CN: C; 1495.7
CS(=O)(=O)[CH-]OC(=O)CN: C; 1512.1
CS(=O)(=O)COC(=O)C[NH-]: N; 1551.4

COCCC(=O)S

COCCC(=O)[S-]: S; 1396.8
COC[CH-]C(=O)S: C; 1472.9